**Cactus cut from germanium, Ge34H40, heated, 1.5 ps at each temperature, computed**

| temperature (K) | bonds left from before heating | pieces | outcome |
| --- | --- | --- | --- |
| 300 | 100% | 1 | holds its shape |
| 700 | 100% | 1 | holds its shape |
| 1100 | 100% | 1 | holds its shape |
| 1600 | 98% | 1 | holds its shape |
| 2200 | 94% | 1 | holds its shape |

* * *

**Octopus cut from silicon, H34Si30, heated, 1.5 ps at each temperature**

| temperature (K) | bonds left from before heating | pieces | outcome |
| --- | --- | --- | --- |
| 300 | 100% | 1 | holds its shape |
| 700 | 100% | 1 | holds its shape |
| 1100 | 100% | 1 | holds its shape |
| 1600 | 100% | 1 | holds its shape |
| 2200 | 100% | 1 | holds its shape |

* * *

**Six-legged bug cut from different solids and heated, 1.5 ps at each temperature**

| cut from | atoms | 300 K | 700 K | 1100 K | 1600 K | 2200 K |
| --- | --- | --- | --- | --- | --- | --- |
| table salt | Na23Cl23 | loses its shape without heat | loses its shape without heat | loses its shape without heat | loses its shape without heat | loses its shape without heat |
| gold | Au60 | loses its shape without heat | loses its shape without heat | loses its shape without heat | loses its shape without heat | loses its shape without heat |
| silver chloride | Ag21Cl21 | loses its shape without heat | loses its shape without heat | loses its shape without heat | loses its shape without heat | loses its shape without heat |
| germanium | Ge28H34 | holds its shape | holds its shape | holds its shape | holds its shape | holds its shape |
| cubic boron nitride | B12H26N12 | holds its shape | holds its shape | holds its shape | loses a piece | breaks up |
| silver | Ag62 | loses its shape without heat | loses its shape without heat | loses its shape without heat | loses its shape without heat | loses its shape without heat |
| potassium bromide | K19Br19 | loses its shape without heat | loses its shape without heat | loses its shape without heat | loses its shape without heat | loses its shape without heat |
| silicon | H34Si28 | holds its shape | holds its shape | holds its shape | holds its shape | holds its shape |
| calcium oxide | Ca19O19 | bends but holds | bends but holds | bends but holds | bends but holds | rearranges |
| zinc sulfide | Zn10S10 | loses its shape without heat | loses its shape without heat | loses its shape without heat | loses its shape without heat | loses its shape without heat |
| copper | Cu52 | loses its shape without heat | loses its shape without heat | loses its shape without heat | loses its shape without heat | loses its shape without heat |
| zinc oxide | Zn11O11 | bends but holds | bends but holds | rearranges | rearranges | loses its order |
| silicon carbide | C14H36Si16 | holds its shape | holds its shape | holds its shape | holds its shape | holds its shape |
| diamond | C21H26 | holds its shape | holds its shape | holds its shape | holds its shape | holds its shape |
| gallium nitride | Ga11N11 | bends but holds | bends but holds | bends but holds | bends but holds | bends but holds |
| lithium fluoride | Li25F25 | loses its shape without heat | loses its shape without heat | loses its shape without heat | loses its shape without heat | loses its shape without heat |

* * *

**Stick-man cut from cubic boron nitride, B8H22N8, heated, 1.5 ps at each temperature**

| temperature (K) | bonds left from before heating | pieces | outcome |
| --- | --- | --- | --- |
| 300 | 100% | 1 | holds its shape |
| 700 | 98% | 1 | holds its shape |
| 1100 | 98% | 1 | holds its shape |
| 1600 | 98% | 1 | holds its shape |
| 2200 | 81% | 3 | loses a piece |

Pieces at the end of 2200 K: 2 B3H8N3 and B2H6N2